Computed deprotonation enthalpies (isolated molecules, 298.15 K, ±0.02 eV)

CCC(O)CC(=O)CSC

ion formed	atom	deprotonation enthalpy (eV)
CCC(O)CC(=O)[CH-]SC	C	15.038
CCC(O)[CH-]C(=O)CSC	C	15.303
CCC([O-])CC(=O)CSC	O	15.667

CP(C)C1([N+](=O)[O-])CCCC(N)N1

ion formed	atom	deprotonation enthalpy (eV)
CP(C)C1([N+](=O)[O-])CCCC([NH-])N1	N	16.542

NCC1CC(Cl)C(=O)O1

ion formed	atom	deprotonation enthalpy (eV)
NCC1C[C-](Cl)C(=O)O1	C	15.505
[NH-]CC1CC(Cl)C(=O)O1	N	16.471